**Heats of reaction (computed, gas phase, 298.15 K, machine-learned potential, ±2 kJ/mol)**

| reaction | ΔH (kJ/mol) | ΔG (kJ/mol) |
| --- | --- | --- |
| C=CC(C=O)S(C)=O + O (water) ⇌ CC(O)C(C=O)S(C)=O | -58.9 | -8.6 |
| C=CC(C=O)[N+](=O)[O-] + 3 [H][H] (hydrogen) ⇌ C=CC(N)C=O + 2 O (water) | -455.6 | -439.3 |
| C=CC(N)C=O + BrBr (bromine) ⇌ NC(C=O)C(Br)CBr | -118.0 | -71.2 |
| C=CC(S)C=O + ClCl (chlorine) ⇌ C=CC(S)(Cl)C=O + Cl (hydrogen chloride) | -111.5 | -107.8 |
| C=CC([SiH3])C=O + O (water) ⇌ C=CC([SiH3])C(O)O | -29.1 | 20.3 |
| C=CCC=CCC=O + [H][H] (hydrogen) ⇌ CCCC=CCC=O | -127.4 | -91.5 |
| CC(=O)OC=CCC=O + C=CC=C (1,3-butadiene) ⇌ CC(=O)OC1CC=CCC1CC=O | -180.4 | -114.9 |
| CC(C)C=CCC=O + CO (methanol) ⇌ COC(O)CC=CC(C)C | -56.2 | 0.9 |